**Calculated vibrations of CC#C[C@@H]1C=C[C@H](Cc2ccccc2)C=C1, C16H16 (gas phase, harmonic)**

Harmonic vibrations (cm^-1): 30, 42, 62, 68, 69, 107, 128, 206, 219, 268, 274, 337, 358, 400, 409, 417, 486, 514, 539, 573, 577, 615, 629, 708, 719, 747, 775, 783, 852, 853, 894, 902, 903, 932, 963, 982, 993, 996, 1000, 1019, 1021, 1040, 1052, 1055, 1057, 1090, 1115, 1171, 1173, 1181, 1199, 1209, 1216, 1229, 1243, 1300, 1334, 1344, 1361, 1369, 1380, 1416, 1418, 1442, 1488, 1489, 1489, 1490, 1533, 1632, 1654, 1690, 1735, 2315, 3002, 3003, 3035, 3044, 3081, 3117, 3120, 3146, 3147, 3169, 3172, 3178, 3179, 3182, 3192, 3202
Zero-point energy: 7.330 eV
Entropy at 298.15 K (vibrations below 60 cm^-1 counted as 60): 510.0 J/(mol K)
Rotational constants (GHz): 0.690, 0.563, 0.400